Reaction energies, calculated (gas phase, 298.15 K, ±0.8 kcal/mol)

reaction: heat of reaction (kcal/mol), Gibbs energy of reaction (kcal/mol)
NC(=O)c1nc2ccc(Cl)cc2[nH]1 + O[N+](=O)[O-] → NC(=O)c1nc2cc([N+](=O)[O-])c(Cl)cc2[nH]1 + O: -22.8, -21.4
NC(=O)c1nc2ccc(Cl)cc2[nH]1 + ClCl → NC(=O)c1nc2ccc(Cl)c(Cl)c2[nH]1 + Cl: -27.4, -26.8
NC(=O)c1ccccc1F + O[N+](=O)[O-] → NC(=O)c1c(F)cccc1[N+](=O)[O-] + O: -21.6, -20.3
NC(=O)c1ccccc1F + C → Cc1ccccc1F + NC=O: 7.7, 4.9